**Acidities, computed (isolated molecules, 298.15 K, ±0.6 kcal/mol)**

NCC(NC(=O)c1ccccc1)C(=O)O:

ion formed                    atom  deprotonation enthalpy (kcal/mol)
NCC(NC(=O)c1ccccc1)C(=O)[O-]  O     330.6
NCC([N-]C(=O)c1ccccc1)C(=O)O  N     337.1
NC[C-](NC(=O)c1ccccc1)C(=O)O  C     359.4

NCC(NC(=O)c1ccccc1)C(F)(F)F:

ion formed                      atom  deprotonation enthalpy (kcal/mol)
NCC([N-]C(=O)c1ccccc1)C(F)(F)F  N     339.8

NCC(NC(=O)c1ccccc1)C1CC1:

ion formed                   atom  deprotonation enthalpy (kcal/mol)
NCC([N-]C(=O)c1ccccc1)C1CC1  N     347.9